Geometry, calculated (isolated molecules, Å, at the energy minimum)

**NC(=O)[C@@H]1CC[C@H](c2ccccc2)C1, C12H15NO**

Rotational constants (GHz): 1.674, 0.387, 0.342

29
NC(=O)[C@@H]1CC[C@H](c2ccccc2)C1
C 0.407 -0.411 0.791
H -1.618 -0.507 0.043
H 2.179 -1.016 -0.339
H -0.857 3.944 -0.292
C 1.136 -0.767 -0.529
H -0.191 -3.425 -3.201
C 0.119 3.807 1.616
H 1.055 -2.775 -1.420
C 0.382 -1.961 -1.147
H 1.121 3.349 3.458
H 1.113 0.077 -1.214
C -0.287 1.928 0.155
H -1.433 -1.260 1.631
H -1.479 -2.930 -0.455
C -0.954 -1.109 0.665
H 0.041 4.864 1.824
C 0.724 2.956 2.532
N -0.616 -2.523 -3.289
C -0.612 -2.409 -0.051
C -0.407 -1.541 -2.372
H 1.294 0.935 2.975
O -0.875 -0.425 -2.512
H -0.101 -3.088 0.635
C -0.386 3.287 0.426
C 0.821 1.595 2.259
H -0.677 1.532 -0.775
C 0.318 1.064 1.073
H 0.944 -0.881 1.619
H -1.158 -2.309 -4.105

**COC(=O)/C=C/C=C/N, C6H9NO2**

Rotational constants (GHz): 8.609, 0.516, 0.488

18
COC(=O)/C=C/C=C/N
C -1.711 0.526 0.297
H 0.701 1.118 -0.454
C -0.554 -0.375 0.264
C 3.001 -0.176 -0.662
C 0.641 0.077 -0.153
C -3.984 0.696 0.797
O -1.718 1.693 -0.023
H -4.770 0.049 1.171
H 1.801 -1.751 0.069
H -0.706 -1.396 0.584
O -2.811 -0.117 0.741
H -4.233 1.071 -0.192
C 1.841 -0.710 -0.232
H 4.890 -0.465 -1.356
H -3.831 1.540 1.465
N 4.216 -0.821 -0.704
H 4.195 -1.824 -0.653
H 3.033 0.865 -0.959

**COC(=O)/C=C/C=C\N, C6H9NO2**

Rotational constants (GHz): 6.018, 0.596, 0.544

18
COC(=O)/C=C/C=C\N
C 0.526 1.259 -1.752
H 1.740 2.086 -3.255
C -0.886 -0.706 1.174
C -0.816 0.227 0.042
H -2.066 -2.624 2.524
H 3.704 1.146 -2.521
H -0.317 1.843 -2.092
C 0.338 0.379 -0.632
H -3.284 -1.488 3.168
C 1.693 1.404 -2.418
H 1.171 -0.225 -0.284
H -1.564 -1.333 3.626
H -1.713 0.771 -0.219
N 2.861 0.712 -2.195
H 2.966 0.248 -1.310
C -2.259 -1.600 2.833
O 0.021 -1.393 1.585
O -2.116 -0.709 1.725

**COC(=O)/C=C\C=C\N, C6H9NO2**

Rotational constants (GHz): 5.368, 0.645, 0.578

18
COC(=O)/C=C\C=C\N
H 1.682 -1.042 -1.497
O 0.391 -0.827 2.686
N -0.641 1.378 -3.598
H -0.420 0.726 3.798
C 0.121 0.504 -2.862
H -1.480 -0.671 3.569
C 0.028 0.318 -1.529
C -0.452 -0.359 3.738
H -0.747 1.180 -4.575
C 0.075 -0.345 1.464
H 0.880 -0.021 -3.431
H -0.723 0.830 -0.946
H -0.062 -0.804 4.646
C 0.941 -0.568 -0.861
O -0.848 0.420 1.289
H -1.474 1.728 -3.158
C 0.989 -0.880 0.452
H 1.740 -1.567 0.813